Heats of reaction, computed (gas phase, 298.15 K, ±0.9 kcal/mol)

reaction: heat of reaction (kcal/mol); ΔG (kcal/mol)
CCCOC(=O)Cc1ccncc1 + formic acid, O=CO = O=C(O)CCOC(=O)Cc1ccncc1 + methane, C: -9.3; -6.7
O=C(O)CCOC(=O)Cc1ccnc(Cl)c1 + hydrogen chloride, Cl = O=C(O)CCOC(=O)Cc1ccncc1 + chlorine, ClCl: 32.1; 31.1
O=C(Cc1ccncc1)OCC(Cl)C(=O)O + hydrogen chloride, Cl = O=C(O)CCOC(=O)Cc1ccncc1 + chlorine, ClCl: 24.8; 24.1
O=C(O)CC(Cl)OC(=O)Cc1ccncc1 + hydrogen chloride, Cl = O=C(O)CCOC(=O)Cc1ccncc1 + chlorine, ClCl: 29.8; 29.0
O=C(O)CCOC(=O)Cc1ccnc([N+](=O)[O-])c1 + water, O = O=C(O)CCOC(=O)Cc1ccncc1 + nitric acid, O[N+](=O)[O-]: 31.5; 29.1
O=C(O)CCOC(=O)Cc1ccncc1[N+](=O)[O-] + water, O = O=C(O)CCOC(=O)Cc1ccncc1 + nitric acid, O[N+](=O)[O-]: 27.2; 25.6
O=C(O)CCO + O=C(O)Cc1ccncc1 = O=C(O)CCOC(=O)Cc1ccncc1 + water, O: -3.4; -0.9
CC(=O)OCCC(=O)O + Cc1ccncc1 = O=C(O)CCOC(=O)Cc1ccncc1 + methane, C: -1.8; 2.9
Cc1ccc(CC(=O)OO[N+](=O)[O-])c([N+](=O)[O-])c1 + water, O = Cc1ccc(CC(=O)OO[N+](=O)[O-])cc1 + nitric acid, O[N+](=O)[O-]: 28.7; 26.7
CCc1ccc(C)cc1 + O=COO[N+](=O)[O-] = Cc1ccc(CC(=O)OO[N+](=O)[O-])cc1 + methane, C: -10.5; -7.7
Cc1ccc(C(Cl)C(=O)OO[N+](=O)[O-])cc1 + hydrogen chloride, Cl = Cc1ccc(CC(=O)OO[N+](=O)[O-])cc1 + chlorine, ClCl: 23.4; 22.7
Cc1ccc(CC(=O)OO[N+](=O)[O-])cc1Cl + hydrogen chloride, Cl = Cc1ccc(CC(=O)OO[N+](=O)[O-])cc1 + chlorine, ClCl: 29.7; 28.4
Cc1ccc(CC(=O)OO[N+](=O)[O-])cc1[N+](=O)[O-] + water, O = Cc1ccc(CC(=O)OO[N+](=O)[O-])cc1 + nitric acid, O[N+](=O)[O-]: 27.7; 25.3
O=C(Cc1ccc(CCl)cc1)OO[N+](=O)[O-] + hydrogen chloride, Cl = Cc1ccc(CC(=O)OO[N+](=O)[O-])cc1 + chlorine, ClCl: 26.7; 25.6
Cc1ccc(CC(=O)OO[N+](=O)[O-])c(Cl)c1 + hydrogen chloride, Cl = Cc1ccc(CC(=O)OO[N+](=O)[O-])cc1 + chlorine, ClCl: 29.9; 29.0